## Acidities (computed, isolated molecules, 298.15 K, machine-learned potential, ±0.6 kcal/mol)

### COc1[nH]ncc1CO

| ion formed | atom | deprotonation enthalpy (kcal/mol) |
| --- | --- | --- |
| COc1[n-]ncc1CO | N | 344.3 |
| COc1[nH]ncc1C[O-] | O | 368.0 |

### Cc1cc(C(=O)O)no1

| ion formed | atom | deprotonation enthalpy (kcal/mol) |
| --- | --- | --- |
| Cc1cc(C(=O)[O-])no1 | O | 337.2 |

### COc1cc(C(F)(F)F)n[nH]1

| ion formed | atom | deprotonation enthalpy (kcal/mol) |
| --- | --- | --- |
| COc1cc(C(F)(F)F)n[n-]1 | N | 337.5 |

### COc1c[nH]c2cc(C(C)C)ccc12

| ion formed | atom | deprotonation enthalpy (kcal/mol) |
| --- | --- | --- |
| COc1c[n-]c2cc(C(C)C)ccc12 | N | 350.3 |

### Cc1nnc(S(=O)(=O)Nc2ccc3ccccc3c2)[nH]1

| ion formed | atom | deprotonation enthalpy (kcal/mol) |
| --- | --- | --- |
| Cc1nnc(S(=O)(=O)Nc2ccc3ccccc3c2)[n-]1 | N | 321.7 |
| Cc1nnc(S(=O)(=O)[N-]c2ccc3ccccc3c2)[nH]1 | N | 327.5 |

### NCCOC(=O)c1cccc(Cl)c1

| ion formed | atom | deprotonation enthalpy (kcal/mol) |
| --- | --- | --- |
| [NH-]CCOC(=O)c1cccc(Cl)c1 | N | 386.9 |

### CNc1cc[nH]c1SC1CCNCC1S(N)(=O)=O

| ion formed | atom | deprotonation enthalpy (kcal/mol) |
| --- | --- | --- |
| CNc1cc[nH]c1SC1CCNCC1S([NH-])(=O)=O | N | 335.9 |
| CNc1cc[n-]c1SC1CCNCC1S(N)(=O)=O | N | 342.0 |
| CNc1cc[nH]c1SC1CC[N-]CC1S(N)(=O)=O | N | 373.2 |